# Conformers, calculated (gas phase, atoms numbered as in the SMILES, hydrogens last, machine-learned potential, ±0.1 kcal/mol)

## C#CC/C(=N\CCC(=O)O)OC

conformer,shape,ΔE (kcal/mol)
1,C2-C3-C4-N5 71°; C4-N5-C6-C7 123°; N5-C6-C7-C8 -70°; C6-C7-C8-O9 -19°; C7-C8-O10-H20 178°,0.00
2,C2-C3-C4-N5 -68°; C4-N5-C6-C7 112°; N5-C6-C7-C8 176°; C6-C7-C8-O9 -1°; C7-C8-O10-H20 180°,1.65
3,C2-C3-C4-N5 168°; C4-N5-C6-C7 122°; N5-C6-C7-C8 -70°; C6-C7-C8-O9 -20°; C7-C8-O10-H20 178°,1.99
4,C2-C3-C4-N5 -79°; C4-N5-C6-C7 173°; N5-C6-C7-C8 177°; C6-C7-C8-O9 -3°; C7-C8-O10-H20 180°,2.25

## C#CC/C(=N\CCC(C)=O)OC

conformer,shape,ΔE (kcal/mol)
1,C2-C3-C4-N5 72°; C4-N5-C6-C7 122°; N5-C6-C7-C8 -70°; C6-C7-C8-C9 160°; C3-C4-O11-C12 179°,0.00
2,C2-C3-C4-N5 177°; C4-N5-C6-C7 122°; N5-C6-C7-C8 -71°; C6-C7-C8-C9 161°; C3-C4-O11-C12 -179°,1.92
3,C2-C3-C4-N5 -70°; C4-N5-C6-C7 113°; N5-C6-C7-C8 52°; C6-C7-C8-C9 48°; C3-C4-O11-C12 -178°,2.06
4,C2-C3-C4-N5 79°; C4-N5-C6-C7 -147°; N5-C6-C7-C8 -176°; C6-C7-C8-C9 -180°; C3-C4-O11-C12 178°,2.29

## C#CC/C(=N/CCC)OC

conformer,shape,ΔE (kcal/mol)
1,C2-C3-C4-N5 -110°; C4-N5-C6-C7 179°; N5-C6-C7-C8 -64°; C3-C4-O9-C10 12°,0.00
2,C2-C3-C4-N5 109°; C4-N5-C6-C7 176°; N5-C6-C7-C8 -65°; C3-C4-O9-C10 -11°,0.00
3,C2-C3-C4-N5 110°; C4-N5-C6-C7 104°; N5-C6-C7-C8 -66°; C3-C4-O9-C10 -17°,0.04
4,C2-C3-C4-N5 110°; C4-N5-C6-C7 179°; N5-C6-C7-C8 180°; C3-C4-O9-C10 -12°,0.21

## C#CC/C(=N/CCOC)OC

conformer,shape,ΔE (kcal/mol)
1,C2-C3-C4-N5 109°; C4-N5-C6-C7 178°; N5-C6-C7-O8 180°; C6-C7-O8-C9 179°; C3-C4-O10-C11 -12°,0.00
2,C2-C3-C4-N5 -117°; C4-N5-C6-C7 110°; N5-C6-C7-O8 -69°; C6-C7-O8-C9 177°; C3-C4-O10-C11 27°,0.30
3,C2-C3-C4-N5 114°; C4-N5-C6-C7 -148°; N5-C6-C7-O8 71°; C6-C7-O8-C9 -177°; C3-C4-O10-C11 -20°,0.40
4,C2-C3-C4-N5 -112°; C4-N5-C6-C7 -87°; N5-C6-C7-O8 -175°; C6-C7-O8-C9 -179°; C3-C4-O10-C11 19°,0.55

## C#CC/C(=N/CCl)OC

conformer,shape,ΔE (kcal/mol)
1,C2-C3-C4-N5 113°; C4-N5-C6-Cl7 -77°; C3-C4-O8-C9 -16°,0.00
2,C2-C3-C4-N5 110°; C4-N5-C6-Cl7 78°; C3-C4-O8-C9 -7°,0.41
3,C2-C3-C4-N5 -110°; C4-N5-C6-Cl7 177°; C3-C4-O8-C9 11°,0.64
4,C2-C3-C4-N5 -112°; C4-N5-C6-Cl7 165°; C3-C4-O8-C9 16°,0.65

## C#CC/C(=N\CCl)OC

conformer,shape,ΔE (kcal/mol)
1,C2-C3-C4-N5 80°; C4-N5-C6-Cl7 82°; C3-C4-O8-C9 178°,0.00
2,C2-C3-C4-N5 -67°; C4-N5-C6-Cl7 115°; C3-C4-O8-C9 -178°,1.63
3,C2-C3-C4-N5 171°; C4-N5-C6-Cl7 -79°; C3-C4-O8-C9 180°,1.70